**Tautomers (calculated, gas phase, 298.15 K, ±2 kJ/mol)**

{"tautomer_a": "O=S1(=O)CCC=C1C=C(O)O", "tautomer_b": "O=C(O)CC1=CCCS1(=O)=O", "delta_h_a_to_b_kj_per_mol": -62.1, "delta_g_a_to_b_kj_per_mol": -66.2, "b_at_equilibrium": ">99"}